Distorted molecules, computed forces (eV/Å, ±0.009) and positions (Å). Atoms in the order of the SMILES, hydrogens last

## O=C/C=C\[C@H]1C[C@H]1F

Energy above the relaxed shape: 0.478 eV

| atom | Fx (eV/Å) | Fy (eV/Å) | Fz (eV/Å) | x (Å) | y (Å) | z (Å) |
| --- | --- | --- | --- | --- | --- | --- |
| O1 | 0.179 | 0.304 | -0.781 | -2.698 | -0.061 | -0.240 |
| C2 | -2.193 | 0.464 | -1.585 | -2.249 | 0.348 | -1.292 |
| C3 | -0.142 | 0.085 | -0.254 | -0.826 | 0.531 | -1.615 |
| C4 | -0.060 | -0.022 | 0.062 | 0.211 | 0.315 | -0.786 |
| C5 | -0.001 | -0.015 | 0.014 | 0.145 | -0.143 | 0.601 |
| C6 | -0.020 | -0.018 | 0.040 | 1.211 | -1.152 | 1.052 |
| C7 | 0.024 | -0.007 | -0.017 | 1.260 | 0.242 | 1.531 |
| F8 | -0.020 | -0.006 | 0.004 | 2.258 | 1.033 | 1.032 |
| H9 | 2.243 | -0.824 | 2.545 | -3.077 | 0.670 | -2.274 |
| H10 | -0.020 | -0.005 | 0.015 | -0.622 | 0.877 | -2.620 |
| H11 | -0.015 | 0.009 | -0.015 | 1.206 | 0.501 | -1.172 |
| H12 | 0.010 | 0.003 | -0.004 | -0.836 | -0.242 | 1.033 |
| H13 | 0.001 | 0.028 | -0.020 | 0.910 | -1.935 | 1.730 |
| H14 | 0.017 | -0.005 | -0.015 | 1.946 | -1.422 | 0.310 |
| H15 | -0.003 | 0.008 | 0.011 | 1.025 | 0.493 | 2.553 |

## N#CCCC(=N)OCOC(F)(F)F

Energy above the relaxed shape: 0.285 eV

| atom | Fx (eV/Å) | Fy (eV/Å) | Fz (eV/Å) | x (Å) | y (Å) | z (Å) |
| --- | --- | --- | --- | --- | --- | --- |
| N1 | 1.575 | -0.150 | -0.893 | 1.084 | -0.871 | -3.088 |
| C2 | -1.956 | 0.240 | 0.976 | 0.116 | -0.770 | -2.493 |
| C3 | -0.030 | -0.018 | 0.262 | -1.149 | -0.705 | -1.743 |
| C4 | -1.390 | 0.701 | -1.288 | -1.109 | -1.663 | -0.509 |
| C5 | 3.238 | -1.775 | 0.970 | -0.146 | -1.195 | 0.479 |
| N6 | -1.754 | 2.168 | 0.353 | 0.975 | -1.773 | 0.801 |
| O7 | -0.279 | 1.101 | 0.814 | -0.527 | -0.054 | 1.056 |
| C8 | -0.504 | -0.361 | -1.972 | 0.407 | 0.615 | 1.921 |
| O9 | -0.015 | -0.544 | 0.894 | 1.358 | 1.301 | 1.105 |
| C10 | -0.777 | 1.034 | 0.547 | 0.974 | 2.470 | 0.608 |
| F11 | -0.674 | -0.601 | -1.141 | 0.052 | 2.385 | -0.324 |
| F12 | 0.653 | 0.118 | -0.025 | 2.001 | 3.090 | 0.097 |
| F13 | 0.489 | 0.005 | 0.407 | 0.396 | 3.269 | 1.531 |
| H14 | 0.337 | 0.023 | 0.149 | -1.979 | -0.985 | -2.405 |
| H15 | 0.213 | -0.364 | -0.186 | -1.338 | 0.324 | -1.397 |
| H16 | 0.108 | -0.294 | -0.012 | -2.111 | -1.590 | -0.072 |
| H17 | 0.078 | -0.070 | 0.219 | -0.913 | -2.672 | -0.855 |
| H18 | 0.034 | -0.976 | -0.653 | 1.123 | -2.589 | 0.264 |
| H19 | 0.823 | -0.753 | 0.567 | 0.944 | -0.104 | 2.466 |
| H20 | -0.168 | 0.514 | 0.014 | -0.178 | 1.254 | 2.550 |

## NC(=O)C(=O)/C=C/[C@H](O)c1ccc(Cl)cc1

Energy above the relaxed shape: 0.160 eV

| atom | Fx (eV/Å) | Fy (eV/Å) | Fz (eV/Å) | x (Å) | y (Å) | z (Å) |
| --- | --- | --- | --- | --- | --- | --- |
| N1 | -0.018 | 0.503 | 0.475 | 2.650 | -2.769 | -3.595 |
| C2 | 1.069 | 0.660 | -1.862 | 1.963 | -2.778 | -2.415 |
| O3 | -0.726 | -1.100 | 0.899 | 1.372 | -3.727 | -1.989 |
| C4 | 0.128 | 0.459 | -0.487 | 1.971 | -1.414 | -1.739 |
| O5 | -0.207 | -0.461 | 0.384 | 2.510 | -0.466 | -2.299 |
| C6 | -0.215 | 0.456 | 0.518 | 1.250 | -1.356 | -0.478 |
| C7 | -0.220 | -1.445 | 0.449 | 1.130 | -0.176 | 0.149 |
| C8 | -0.203 | -0.012 | 0.681 | 0.435 | -0.008 | 1.454 |
| O9 | -0.042 | -0.234 | -0.140 | 0.026 | -1.273 | 1.955 |
| C10 | -0.104 | -0.386 | -0.402 | -0.729 | 0.938 | 1.315 |
| C11 | 0.462 | 0.196 | -0.053 | -0.683 | 2.198 | 1.899 |
| C12 | -1.336 | 0.233 | -0.622 | -1.721 | 3.086 | 1.729 |
| C13 | 0.715 | 0.152 | 0.861 | -2.841 | 2.673 | 0.974 |
| Cl14 | -0.293 | 0.330 | -0.069 | -4.171 | 3.739 | 0.800 |
| C15 | 0.588 | -0.200 | -0.251 | -2.932 | 1.400 | 0.449 |
| C16 | -0.410 | 0.523 | 0.634 | -1.843 | 0.535 | 0.570 |
| H17 | -0.060 | 0.087 | 0.030 | 2.734 | -3.612 | -4.133 |
| H18 | -0.078 | -0.434 | 0.065 | 3.052 | -1.890 | -3.898 |
| H19 | 0.057 | -0.023 | -0.070 | 0.817 | -2.258 | -0.074 |
| H20 | 0.348 | 0.984 | -0.394 | 1.589 | 0.672 | -0.277 |
| H21 | 0.164 | 0.116 | -0.078 | 1.136 | 0.435 | 2.169 |
| H22 | 0.240 | 0.228 | -0.339 | -0.526 | -1.164 | 2.740 |
| H23 | -0.154 | -0.149 | 0.022 | 0.205 | 2.515 | 2.440 |
| H24 | 0.282 | -0.238 | 0.019 | -1.754 | 4.090 | 2.142 |
| H25 | -0.229 | -0.143 | -0.147 | -3.815 | 1.117 | -0.088 |
| H26 | 0.241 | -0.105 | -0.124 | -1.928 | -0.465 | 0.178 |